Calculated geometry and vibrations of C[S@@](=O)/C=C/[C@@H](O)Br, C4H7BrO2S (gas phase, Å, at the energy minimum)

Vibrational wavenumbers, cm⁻¹: 43, 71, 120, 147, 226, 232, 262, 296, 329, 382, 401, 487, 602, 641, 693, 791, 829, 952, 966, 978, 987, 1122, 1152, 1172, 1240, 1282, 1308, 1331, 1445, 1454, 1473, 1680, 3045, 3095, 3153, 3161, 3186, 3200, 3838
Zero-point energy: 68.3 kcal/mol
Entropy at 298.15 K (vibrations below 60 cm^-1 counted as 60): 418.9 J/(mol K)
Rotational constants (GHz): 2.829, 0.444, 0.400

15
C[S@@](=O)/C=C/[C@@H](O)Br
C -1.7929 -1.7784 -1.0265
S -0.0066 -1.8607 -0.8269
O 0.5913 -1.4391 -2.1126
C 0.1104 -0.4869 0.2871
C 0.8421 0.5634 -0.0713
C 1.0448 1.7416 0.8045
O 0.3218 1.6227 1.9715
Br 2.9951 1.8826 1.1950
H -2.0692 -2.5826 -1.7035
H -2.2719 -1.9197 -0.0592
H -2.0445 -0.8109 -1.4548
H -0.3680 -0.5860 1.2522
H 1.3151 0.5783 -1.0456
H 0.8543 2.6746 0.2785
H 0.4783 2.4008 2.5117